# Calculated tautomeric equilibria (gas phase, 298.15 K, from a machine-learned potential, ±2 kJ/mol)

tautomer A: tautomer B | ΔH (A to B) (kJ/mol) | ΔG (A to B) (kJ/mol)
- O=C(OCCc1ccccc1)C(O)S: OC(=S)C(O)OCCc1ccccc1 | 52.8 | 53.3
- O=C(OCCc1ccccc1)C(O)S: OC(S)=C(O)OCCc1ccccc1 | 114.0 | 110.6
- O=C(OCCc1ccccc1)C(O)S: O=C(S)C(O)OCCc1ccccc1 | 25.9 | 29.6
- O=C(OCCc1ccccc1)C(O)[N+](=O)[O-]: O=[N+]([O-])C(O)=C(O)OCCc1ccccc1 | 68.5 | 68.1
- O=C(OCCc1ccccc1)C(O)[N+](=O)[O-]: O=C(OCCc1ccccc1)C(O)=[N+]([O-])O | 54.6 | 52.3
- O=C(OCCc1ccccc1)C(O)[N+](=O)[O-]: O=C(C(O)OCCc1ccccc1)[N+](=O)[O-] | 85.7 | 82.7
- O=C(OCCl)C(O)C(F)(F)F: O=C(C(O)OCCl)C(F)(F)F | 75.8 | 75.1
- O=C(OCCl)C(O)C(F)(F)F: OC(OCCl)=C(O)C(F)(F)F | 99.9 | 99.9
- O=C(OCCl)C(O)Cl: O=C(Cl)C(O)OCCl | 30.6 | 30.5
- O=C(OCCl)C(O)Cl: OC(Cl)=C(O)OCCl | 112.0 | 110.3
- O=C(OCCl)C(O)O: OC(O)=C(O)OCCl | 103.7 | 101.5
- O=C(OCCl)C(O)O: O=C(O)C(O)OCCl | -18.1 | -16.5
- O=C(OCCl)C(O)S: O=C(S)C(O)OCCl | 17.3 | 18.8
- O=C(OCCl)C(O)S: OC(=S)C(O)OCCl | 35.8 | 39.0
- O=C(OCCl)C(O)S: OC(S)=C(O)OCCl | 99.3 | 99.2
- O=C(OCCl)C(O)[N+](=O)[O-]: O=[N+]([O-])C(O)=C(O)OCCl | 61.4 | 66.3
- O=C(OCCl)C(O)[N+](=O)[O-]: O=C(OCCl)C(O)=[N+]([O-])O | 60.6 | 60.8
- O=C(OCCl)C(O)[N+](=O)[O-]: O=C(C(O)OCCl)[N+](=O)[O-] | 64.9 | 65.6
- O=C(OCCl)C(O)c1ccccc1: OC(OCCl)=C(O)c1ccccc1 | 86.5 | 87.2
- O=C(OCCl)C(O)c1ccccc1: O=C(c1ccccc1)C(O)OCCl | 28.2 | 29.7